Calculated reaction thermochemistry (isolated molecules, 298.15 K, ±0.016 to 0.04 eV)

{"reaction": "O=[N+]([O-])c1cccc(CCNc2ccccc2)c1 + water, O → c1ccc(CCNc2ccccc2)cc1 + nitric acid, O[N+](=O)[O-]", "reaction_enthalpy_ev": 1.327}
{"reaction": "Clc1ccccc1CCNc1ccccc1 + hydrogen chloride, Cl → c1ccc(CCNc2ccccc2)cc1 + chlorine, ClCl", "reaction_enthalpy_ev": 1.307}
{"reaction": "ethane, CC + CC(=O)NC1CCCC(OC=O)N1 → CC(=O)NC1CCCC(OC(C)=O)N1 + methane, C", "reaction_enthalpy_ev": -0.559}
{"reaction": "acetic acid, CC(=O)O + CC(=O)OC1CCCC(N)N1 → CC(=O)NC1CCCC(OC(C)=O)N1 + water, O", "reaction_enthalpy_ev": -0.183}
{"reaction": "[SiH3]CCl + hydrogen chloride, Cl → C[SiH3] + chlorine, ClCl", "reaction_enthalpy_ev": 1.028}